# Geometry and vibrations of C=C[C@@H](OC(=O)CC(C)(C)C)C(F)(F)F, C10H15F3O2, computed (isolated molecules, Å, at the energy minimum)

Harmonic vibrations (cm^-1): 23, 41, 48, 58, 67, 81, 152, 164, 208, 229, 254, 271, 281, 292, 309, 327, 356, 368, 393, 408, 426, 450, 486, 553, 576, 624, 673, 720, 753, 807, 887, 914, 933, 951, 956, 959, 968, 970, 986, 1014, 1056, 1065, 1086, 1150, 1162, 1201, 1230, 1235, 1265, 1280, 1301, 1320, 1324, 1346, 1365, 1399, 1405, 1410, 1435, 1471, 1481, 1487, 1491, 1493, 1513, 1516, 1523, 1699, 1798, 3025, 3027, 3033, 3063, 3102, 3103, 3105, 3106, 3110, 3110, 3123, 3125, 3154, 3181, 3250
Zero-point energy: 634 kJ/mol
Entropy at 298.15 K (vibrations below 60 cm^-1 counted as 60): 541.7 J/(mol K)
Rotational constants (GHz): 1.076, 0.319, 0.297

30
C=C[C@@H](OC(=O)CC(C)(C)C)C(F)(F)F
C -1.8899 -2.0549 -0.2317
H 3.4872 -1.4559 0.0462
H -1.9117 -0.7200 2.1818
C 2.8327 2.3234 -0.5242
H 2.6555 0.3398 -1.2563
O 0.8561 1.0723 -0.5386
H -3.5441 0.9377 0.2466
F 2.4052 3.1115 0.4641
F 4.1657 2.2874 -0.4684
H 2.3286 0.8005 1.7794
H 3.4488 -1.3803 1.8941
H -1.6679 -0.0908 -2.0564
H -1.3599 0.8462 1.5750
H -2.3616 -2.3107 -1.1815
C 2.6179 0.2661 0.8835
C -1.2772 0.2366 -1.0930
H -0.8556 -2.3921 -0.2699
H -3.9143 -0.3286 -0.9297
C 0.2079 0.0237 -1.1106
H -2.4036 -2.6020 0.5599
H -0.3202 -0.5752 1.4393
O 0.7804 -0.9415 -1.5430
C -1.9810 -0.5541 0.0316
C 2.2716 0.9168 -0.4166
C -1.3532 -0.2278 1.3850
H -3.9988 -0.6769 0.7987
C -3.4469 -0.1279 0.0353
C 3.2187 -0.9187 0.9453
H -1.4784 1.2997 -0.9690
F 2.4882 2.8958 -1.6770